Bond strengths of N#CC(O)(CBr)c1ccc(Cl)cc1 (computed, gas phase, 298.15 K, ±2 kJ/mol)

bond: radicals formed | bond dissociation enthalpy (kJ/mol)
- C-H: N#CC(O)(CBr)c1c[c]c(Cl)cc1 + [H] | 480.2
- C-H: N#CC(O)(CBr)c1[c]cc(Cl)cc1 + [H] | 475.1
- O-H: N#CC([O])(CBr)c1ccc(Cl)cc1 + [H] | 462.0
- C-H: N#CC(O)([CH]Br)c1ccc(Cl)cc1 + [H] | 424.0
- C-C: [C]#N + O[C](CBr)c1ccc(Cl)cc1 | 410.0
- C-Cl: N#CC(O)(CBr)c1cc[c]cc1 + [Cl] | 405.4
- C-C: N#C[C](O)CBr + Clc1cc[c]cc1 | 375.2
- C-O: N#C[C](CBr)c1ccc(Cl)cc1 + [OH] | 314.7
- C-Br: [CH2]C(O)(C#N)c1ccc(Cl)cc1 + [Br] | 302.0
- C-C: N#C[C](O)c1ccc(Cl)cc1 + [CH2]Br | 282.0